Effects of one substituent (calculated, isolated molecules, 298.15 K, ±2 kJ/mol):

Bond dissociation enthalpy

{"substituent": "methyl", "molecule": "Cc1cccc(S(=O)(=O)NCc2ccccc2)c1", "product": "Cc1[c]ccc(S(=O)(=O)NCc2ccccc2)c1 + [H]", "bond_dissociation_enthalpy_kj_per_mol": 472.1}
{"substituent": "H", "molecule": "O=S(=O)(NCc1ccccc1)c1ccccc1", "product": "O=S(=O)(NCc1ccccc1)c1cc[c]cc1 + [H]", "bond_dissociation_enthalpy_kj_per_mol": 472.5}
{"substituent": "chloro", "molecule": "O=S(=O)(NCc1ccccc1)c1cccc(Cl)c1", "product": "O=S(=O)(NCc1ccccc1)c1cc[c]c(Cl)c1 + [H]", "bond_dissociation_enthalpy_kj_per_mol": 479.8}
{"substituent": "hydroxy", "molecule": "O=S(=O)(NCc1ccccc1)c1cccc(O)c1", "product": "O=S(=O)(NCc1ccccc1)c1cc[c]c(O)c1 + [H]", "bond_dissociation_enthalpy_kj_per_mol": 481.3}
{"substituent": "fluoro", "molecule": "O=S(=O)(NCc1ccccc1)c1cccc(F)c1", "product": "O=S(=O)(NCc1ccccc1)c1cc[c]c(F)c1 + [H]", "bond_dissociation_enthalpy_kj_per_mol": 482.9}

{"substituent": "mercapto", "molecule": "O=CN(CS)Cc1ccco1", "product": "O=C[N]Cc1ccco1 + [CH2]S", "bond_dissociation_enthalpy_kj_per_mol": 375.4}
{"substituent": "trimethylsilyl", "molecule": "C[Si](C)(C)CN(C=O)Cc1ccco1", "product": "[CH2][Si](C)(C)C + O=C[N]Cc1ccco1", "bond_dissociation_enthalpy_kj_per_mol": 382.9}
{"substituent": "H", "molecule": "CN(C=O)Cc1ccco1", "product": "[CH3] + O=C[N]Cc1ccco1", "bond_dissociation_enthalpy_kj_per_mol": 392.6}
{"substituent": "methoxy", "molecule": "COCN(C=O)Cc1ccco1", "product": "[CH2]OC + O=C[N]Cc1ccco1", "bond_dissociation_enthalpy_kj_per_mol": 399.0}
{"substituent": "hydroxy", "molecule": "O=CN(CO)Cc1ccco1", "product": "O=C[N]Cc1ccco1 + [CH2]O", "bond_dissociation_enthalpy_kj_per_mol": 403.8}

Proton affinity

{"substituent": "methoxycarbonyl", "molecule": "COC(=O)c1nc(SC)c[nH]1", "product": "COC(=O)c1[nH]cc(SC)[nH+]1", "proton_affinity_kj_per_mol": 943.7}
{"substituent": "amino", "molecule": "CSc1c[nH]c(N)n1", "product": "CSc1c[nH]c(N)[nH+]1", "proton_affinity_kj_per_mol": 966.6}
{"substituent": "ethyl", "molecule": "CCc1nc(SC)c[nH]1", "product": "CCc1[nH]cc(SC)[nH+]1", "proton_affinity_kj_per_mol": 974.4}
{"substituent": "isopropyl", "molecule": "CSc1c[nH]c(C(C)C)n1", "product": "CSc1c[nH]c(C(C)C)[nH+]1", "proton_affinity_kj_per_mol": 975.3}
{"substituent": "benzyl", "molecule": "CSc1c[nH]c(Cc2ccccc2)n1", "product": "CSc1c[nH]c(Cc2ccccc2)[nH+]1", "proton_affinity_kj_per_mol": 981.1}